Conformers of CS(=O)(=O)c1ccc([N+](=O)[O-])nn1, calculated (isolated molecules, atoms numbered as in the SMILES, hydrogens last, from a machine-learned potential, ±0.1 kcal/mol):

conformer,shape,relative energy (kcal/mol)
1,C1-S2-C5-C6 -145°; C7-C8-N9-O10 178°,0.00
2,C1-S2-C5-C6 -172°; C7-C8-N9-O10 11°,0.14